# Bond lengths and angles (calculated, gas phase, atoms numbered as in the SMILES, hydrogens last)

## C1CC[C@H]2NCN[C@H]2OC1

| bond | length (Å) |
| --- | --- |
| C1-C2 | 1.527 |
| C2-C3 | 1.530 |
| C3-C4 | 1.518 |
| C4-N5 | 1.464 |
| N5-C6 | 1.456 |
| C6-N7 | 1.476 |
| N7-C8 | 1.446 |
| C8-O9 | 1.421 |
| O9-C10 | 1.420 |
| C10-C1 | 1.518 |
| C8-C4 | 1.540 |

| angle | value (degrees) |
| --- | --- |
| C2-C1-C10 | 114.9 |
| C1-C2-C3 | 112.9 |
| C2-C3-C4 | 114.7 |
| C3-C4-N5 | 111.9 |
| C3-C4-C8 | 115.9 |
| N5-C4-C8 | 104.2 |
| C4-N5-C6 | 102.5 |
| N5-C6-N7 | 107.7 |
| C6-N7-C8 | 107.6 |
| N7-C8-O9 | 109.1 |
| N7-C8-C4 | 103.5 |
| O9-C8-C4 | 112.6 |
| C8-O9-C10 | 113.3 |
| O9-C10-C1 | 113.8 |

## C1CC[C@H]2NCN[C@@H]3CCC[C@@]23CC1

| bond | length (Å) |
| --- | --- |
| C1-C2 | 1.532 |
| C2-C3 | 1.535 |
| C3-C4 | 1.517 |
| C4-N5 | 1.459 |
| N5-C6 | 1.460 |
| C6-N7 | 1.484 |
| N7-C8 | 1.446 |
| C8-C9 | 1.517 |
| C9-C10 | 1.553 |
| C10-C11 | 1.558 |
| C11-C12 | 1.534 |
| C12-C13 | 1.536 |
| C13-C14 | 1.533 |
| C14-C1 | 1.532 |
| C12-C4 | 1.558 |
| C12-C8 | 1.542 |

| angle | value (degrees) |
| --- | --- |
| C2-C1-C14 | 114.5 |
| C1-C2-C3 | 115.3 |
| C2-C3-C4 | 113.8 |
| C3-C4-N5 | 110.6 |
| C3-C4-C12 | 115.5 |
| N5-C4-C12 | 113.3 |
| C4-N5-C6 | 112.8 |
| N5-C6-N7 | 115.9 |
| C6-N7-C8 | 107.9 |
| N7-C8-C9 | 121.3 |
| N7-C8-C12 | 114.2 |
| C9-C8-C12 | 104.7 |
| C8-C9-C10 | 101.5 |
| C9-C10-C11 | 106.8 |

## C1CC[C@H]2NCN[C@@H]3CCCCCC23CC1

| bond | length (Å) |
| --- | --- |
| C1-C2 | 1.525 |
| C2-C3 | 1.528 |
| C3-C4 | 1.542 |
| C4-N5 | 1.467 |
| N5-C6 | 1.457 |
| C6-N7 | 1.445 |
| N7-C8 | 1.467 |
| C8-C9 | 1.539 |
| C9-C10 | 1.533 |
| C10-C11 | 1.524 |
| C11-C12 | 1.524 |
| C12-C13 | 1.524 |
| C13-C14 | 1.542 |
| C14-C15 | 1.537 |
| C15-C16 | 1.533 |
| C16-C1 | 1.528 |
| C14-C4 | 1.556 |
| C14-C8 | 1.551 |

| angle | value (degrees) |
| --- | --- |
| C2-C1-C16 | 115.5 |
| C1-C2-C3 | 114.9 |
| C2-C3-C4 | 112.3 |
| C3-C4-N5 | 114.5 |
| C3-C4-C14 | 114.9 |
| N5-C4-C14 | 108.6 |
| C4-N5-C6 | 113.3 |
| N5-C6-N7 | 111.3 |
| C6-N7-C8 | 109.6 |
| N7-C8-C9 | 110.9 |
| N7-C8-C14 | 113.0 |
| C9-C8-C14 | 118.7 |
| C8-C9-C10 | 121.4 |
| C9-C10-C11 | 117.1 |

## C1CC[C@H]2NCN[C@H]3COCC[C@@]23OC1

| bond | length (Å) |
| --- | --- |
| C1-C2 | 1.524 |
| C2-C3 | 1.526 |
| C3-C4 | 1.519 |
| C4-N5 | 1.460 |
| N5-C6 | 1.460 |
| C6-N7 | 1.441 |
| N7-C8 | 1.457 |
| C8-C9 | 1.516 |
| C9-O10 | 1.419 |
| O10-C11 | 1.415 |
| C11-C12 | 1.522 |
| C12-C13 | 1.527 |
| C13-O14 | 1.428 |
| O14-C15 | 1.418 |
| C15-C1 | 1.532 |
| C13-C4 | 1.540 |
| C13-C8 | 1.549 |

| angle | value (degrees) |
| --- | --- |
| C2-C1-C15 | 115.0 |
| C1-C2-C3 | 113.1 |
| C2-C3-C4 | 114.9 |
| C3-C4-N5 | 109.6 |
| C3-C4-C13 | 115.7 |
| N5-C4-C13 | 108.6 |
| C4-N5-C6 | 110.4 |
| N5-C6-N7 | 111.5 |
| C6-N7-C8 | 112.3 |
| N7-C8-C9 | 108.7 |
| N7-C8-C13 | 113.8 |
| C9-C8-C13 | 110.5 |
| C8-C9-O10 | 110.6 |
| C9-O10-C11 | 110.0 |